Conformers (computed, gas phase, atoms numbered as in the SMILES, hydrogens last, from a machine-learned potential, ±0.1 kcal/mol)

CCCC(C)(C)c1cc(OC(F)(F)F)c(F)cn1

conformer: shape | relative energy (kcal/mol)
- 1: C1-C2-C3-C4 -175°; C2-C3-C4-C5 -63°; C3-C4-C7-C8 -124°; C8-C9-O10-C11 -6°; C9-O10-C11-F12 -58° | 0.00
- 2: C1-C2-C3-C4 177°; C2-C3-C4-C5 -178°; C3-C4-C7-C8 126°; C8-C9-O10-C11 87°; C9-O10-C11-F12 56° | 0.24
- 3: C1-C2-C3-C4 -177°; C2-C3-C4-C5 -63°; C3-C4-C7-C8 58°; C8-C9-O10-C11 -1°; C9-O10-C11-F12 61° | 0.70
- 4: C1-C2-C3-C4 -177°; C2-C3-C4-C5 179°; C3-C4-C7-C8 61°; C8-C9-O10-C11 85°; C9-O10-C11-F12 176° | 1.08
- 5: C1-C2-C3-C4 -64°; C2-C3-C4-C5 -51°; C3-C4-C7-C8 -130°; C8-C9-O10-C11 86°; C9-O10-C11-F12 57° | 1.55

CC(C)CNC(=O)[C@@H](N)c1ccncc1

- 1: C1-C2-C4-N5 62°; C2-C4-N5-C6 80°; C4-N5-C6-O7 7°; N5-C6-C8-N9 -23°; C6-C8-N9-H27 172° | 0.00
- 2: C1-C2-C4-N5 175°; C2-C4-N5-C6 -84°; C4-N5-C6-O7 0°; N5-C6-C8-N9 -25°; C6-C8-N9-H27 -72° | 0.55
- 3: C1-C2-C4-N5 -176°; C2-C4-N5-C6 87°; C4-N5-C6-O7 3°; N5-C6-C8-N9 -142°; C6-C8-N9-H27 -37° | 1.24
- 4: C1-C2-C4-N5 176°; C2-C4-N5-C6 105°; C4-N5-C6-O7 2°; N5-C6-C8-N9 -144°; C6-C8-N9-H27 -156° | 1.40
- 5: C1-C2-C4-N5 62°; C2-C4-N5-C6 81°; C4-N5-C6-O7 -1°; N5-C6-C8-N9 12°; C6-C8-N9-H27 -159° | 1.94

O=S(=O)(c1cccs1)[C@@H](Cl)N[C@@H](F)c1ccon1

- 1: O1-S2-C4-C5 162°; O1-S2-C9-Cl10 56°; S2-C9-N11-C12 83°; C9-N11-C12-F13 96°; N11-C12-C14-C15 -161° | 0.00
- 2: O1-S2-C4-C5 158°; O1-S2-C9-Cl10 -77°; S2-C9-N11-C12 164°; C9-N11-C12-F13 -180°; N11-C12-C14-C15 -50° | 1.20
- 3: O1-S2-C4-C5 153°; O1-S2-C9-Cl10 160°; S2-C9-N11-C12 166°; C9-N11-C12-F13 -180°; N11-C12-C14-C15 -49° | 2.11
- 4: O1-S2-C4-C5 -11°; O1-S2-C9-Cl10 -79°; S2-C9-N11-C12 118°; C9-N11-C12-F13 -70°; N11-C12-C14-C15 46° | 2.88
- 5: O1-S2-C4-C5 37°; O1-S2-C9-Cl10 56°; S2-C9-N11-C12 120°; C9-N11-C12-F13 -71°; N11-C12-C14-C15 65° | 2.97